**Isomers, calculated (isolated molecules, 298.15 K, ±0.3 kcal/mol)**

**C13H16ClN3O4S2**

| isomer | enthalpy above the lowest of these (kcal/mol) |
| --- | --- |
| O=C(O)C1(C(=O)O)CC[C@H](Nc2ccncn2)CS[C@@](S)(Cl)C1 | 0.0 |
| O=C(O)C1(C(=O)O)CC[C@H](Nc2ccncn2)CS[C@](S)(Cl)C1 | 2.8 |

**C11H7N9O3S**

| isomer | enthalpy above the lowest of these (kcal/mol) |
| --- | --- |
| C#CO/N=C\c1c(NS(=O)(=O)c2c[nH]nn2)cnc2nncnc12 | 4.9 |
| C#CO/N=C/c1c(NS(=O)(=O)c2c[nH]nn2)cnc2nncnc12 | 0.0 |

**C15H11F4NOS**

| isomer | enthalpy above the lowest of these (kcal/mol) |
| --- | --- |
| O=C(N/C=C/C(F)(F)c1ccccc1)c1ccsc1C(F)F | 0.7 |
| O=C(N/C=C\C(F)(F)c1ccccc1)c1ccsc1C(F)F | 0.0 |